## Computed enthalpies of homolysis (isolated molecules, 298.15 K, from a machine-learned potential, ±1.9 kJ/mol)

### O=C(S)CCCO

bond: radicals formed; enthalpy of homolysis (kJ/mol)
- C-S: O=[C]CCCO + [SH] (sulfanyl radical); 312.5
- C-C: O=[C]S + [CH2]CCO; 345.5
- C-C: [CH2]C(=O)S + [CH2]CO; 360.1
- C-C: [CH2]CC(=O)S + [CH2]O; 366.7
- C-O: [CH2]CCC(=O)S + [OH] (hydroxyl radical); 398.1
- S-H: O=C([S])CCCO + [H] (hydrogen atom); 370.9
- C-H: O=C(S)[CH]CCO + [H] (hydrogen atom); 386.9
- C-H: O=C(S)C[CH]CO + [H] (hydrogen atom); 413.0
- C-H: O=C(S)CC[CH]O + [H] (hydrogen atom); 393.2
- O-H: [O]CCCC(=O)S + [H] (hydrogen atom); 439.1

### CC(=O)C1C=CCC1

- C-C: [CH3] (methyl radical) + O=[C]C1C=CCC1; 352.6
- C-C: C[C]=O (acetyl radical) + [CH]1C=CCC1; 283.1
- C-H: [CH2]C(=O)C1C=CCC1 + [H] (hydrogen atom); 402.9
- C-H: CC(=O)[C]1C=CCC1 + [H] (hydrogen atom); 320.7
- C-H: CC(=O)C1[C]=CCC1 + [H] (hydrogen atom); 476.5
- C-H: CC(=O)C1C=[C]CC1 + [H] (hydrogen atom); 475.5
- C-H: CC(=O)C1C=C[CH]C1 + [H] (hydrogen atom); 353.1
- C-H: CC(=O)C1[CH]CC=C1 + [H] (hydrogen atom); 411.7